## Calculated isomers (isolated molecules, 298.15 K, machine-learned potential, ±0.011 eV)

### C8H10F2O3

isomer: ΔH relative to the lowest isomer listed (eV)
- CC(=O)C[C@H](O)/C=C\C(=O)C(F)F: 0.041
- CC(=O)C[C@H](O)/C=C/C(=O)C(F)F: 0.000

### C15H13N

- C#C[C@H]1C=CCC[C@H]1c1ccc(C#N)cc1: 0.024
- C#C[C@H]1C=CCC[C@@H]1c1ccc(C#N)cc1: 0.000